# Computed conformers of CN(C)[C@H]1CN1c1ccc(C(F)(F)F)cc1 (isolated molecules, atoms numbered as in the SMILES, hydrogens last, machine-learned potential, ±0.1 kcal/mol)

conformer	shape	ΔE (kcal/mol)
1	C1-N2-C4-C5 91°; C5-N6-C7-C8 -128°; C9-C10-C11-F12 -87°	0.00
2	C1-N2-C4-C5 90°; C5-N6-C7-C8 55°; C9-C10-C11-F12 -125°	0.01
3	C1-N2-C4-C5 96°; C5-N6-C7-C8 -133°; C9-C10-C11-F12 -94°	0.82
4	C1-N2-C4-C5 -162°; C5-N6-C7-C8 156°; C9-C10-C11-F12 -29°	2.95
5	C1-N2-C4-C5 74°; C5-N6-C7-C8 154°; C9-C10-C11-F12 18°	2.96